**Conformers, computed (gas phase, atoms numbered as in the SMILES, hydrogens last, ±0.1 kcal/mol)**

CC(=O)[C@@]1(O)Cc2ocnc2[C@@H](SC[C@H]2NCC[C@@]2(C)O)C1

{"conformer": "1", "shape": "C1-C2-C4-O5 168°; C2-C4-O5-H26 10°; C11-C12-S13-C14 56°; C12-S13-C14-C15 -143°; S13-C14-C15-N16 -44°; hydrogen bond O5-H···O3 1.96 Å; hydrogen bond O21-H···N10 2.03 Å", "energy_above_the_lowest_kcal_per_mol": 0.00}
{"conformer": "2", "shape": "C1-C2-C4-O5 169°; C2-C4-O5-H26 9°; C11-C12-S13-C14 -61°; C12-S13-C14-C15 -65°; S13-C14-C15-N16 71°; hydrogen bond O5-H···O3 1.95 Å; hydrogen bond N16-H···N10 2.29 Å", "energy_above_the_lowest_kcal_per_mol": 0.40}
{"conformer": "3", "shape": "C1-C2-C4-O5 168°; C2-C4-O5-H26 10°; C11-C12-S13-C14 36°; C12-S13-C14-C15 57°; S13-C14-C15-N16 51°; hydrogen bond O5-H···O3 1.96 Å", "energy_above_the_lowest_kcal_per_mol": 0.49}
{"conformer": "4", "shape": "C1-C2-C4-O5 19°; C2-C4-O5-H26 -177°; C11-C12-S13-C14 -69°; C12-S13-C14-C15 -71°; S13-C14-C15-N16 -21°; hydrogen bond O21-H···N10 2.01 Å", "energy_above_the_lowest_kcal_per_mol": 0.99}
{"conformer": "5", "shape": "C1-C2-C4-O5 168°; C2-C4-O5-H26 11°; C11-C12-S13-C14 -78°; C12-S13-C14-C15 -75°; S13-C14-C15-N16 162°; hydrogen bond O5-H···O3 1.96 Å", "energy_above_the_lowest_kcal_per_mol": 2.48}

CC(=O)[C@@]1(O)Cc2ocnc2[C@@H](SC[C@H]2NCC[C@]2(C)O)C1

{"conformer": "1", "shape": "C1-C2-C4-O5 168°; C2-C4-O5-H26 10°; C11-C12-S13-C14 53°; C12-S13-C14-C15 -160°; S13-C14-C15-N16 63°; hydrogen bond O5-H···O3 1.96 Å; hydrogen bond O21-H···N16 2.23 Å", "energy_above_the_lowest_kcal_per_mol": 0.00}
{"conformer": "2", "shape": "C1-C2-C4-O5 169°; C2-C4-O5-H26 9°; C11-C12-S13-C14 -102°; C12-S13-C14-C15 66°; S13-C14-C15-N16 63°; hydrogen bond O5-H···O3 1.95 Å", "energy_above_the_lowest_kcal_per_mol": 0.25}
{"conformer": "3", "shape": "C1-C2-C4-O5 169°; C2-C4-O5-H26 9°; C11-C12-S13-C14 69°; C12-S13-C14-C15 -77°; S13-C14-C15-N16 177°; hydrogen bond O5-H···O3 1.95 Å; hydrogen bond O21-H···N10 2.10 Å", "energy_above_the_lowest_kcal_per_mol": 0.76}
{"conformer": "4", "shape": "C1-C2-C4-O5 -175°; C2-C4-O5-H26 -4°; C11-C12-S13-C14 -76°; C12-S13-C14-C15 -69°; S13-C14-C15-N16 -178°; hydrogen bond O5-H···O3 1.94 Å", "energy_above_the_lowest_kcal_per_mol": 1.44}
{"conformer": "5", "shape": "C1-C2-C4-O5 169°; C2-C4-O5-H26 9°; C11-C12-S13-C14 -67°; C12-S13-C14-C15 -60°; S13-C14-C15-N16 77°; hydrogen bond O5-H···O3 1.95 Å", "energy_above_the_lowest_kcal_per_mol": 1.91}

C/C=C/c1cccc(O)c1

{"conformer": "1", "shape": "C2-C3-C4-C5 169°; C7-C8-O9-H19 0°", "energy_above_the_lowest_kcal_per_mol": 0.00}
{"conformer": "2", "shape": "C2-C3-C4-C5 -168°; C7-C8-O9-H19 -180°", "energy_above_the_lowest_kcal_per_mol": 0.00}
{"conformer": "3", "shape": "C2-C3-C4-C5 9°; C7-C8-O9-H19 -1°", "energy_above_the_lowest_kcal_per_mol": 0.04}

C/C=C\c1cccc(O)c1

{"conformer": "1", "shape": "C2-C3-C4-C5 143°; C7-C8-O9-H19 -180°", "energy_above_the_lowest_kcal_per_mol": 0.00}
{"conformer": "2", "shape": "C2-C3-C4-C5 40°; C7-C8-O9-H19 1°", "energy_above_the_lowest_kcal_per_mol": 0.04}

O=C1O[C@@H](c2ccccc2)C[C@H]1S

{"conformer": "1", "shape": "O3-C4-C5-C6 -142°; C11-C12-S13-H23 151°", "energy_above_the_lowest_kcal_per_mol": 0.00}
{"conformer": "2", "shape": "O3-C4-C5-C6 180°; C11-C12-S13-H23 169°", "energy_above_the_lowest_kcal_per_mol": 0.89}
{"conformer": "3", "shape": "O3-C4-C5-C6 -152°; C11-C12-S13-H23 69°", "energy_above_the_lowest_kcal_per_mol": 1.39}
{"conformer": "4", "shape": "O3-C4-C5-C6 2°; C11-C12-S13-H23 -62°", "energy_above_the_lowest_kcal_per_mol": 3.05}

CC(=O)OCC(=O)Nc1cccc(F)c1

{"conformer": "1", "shape": "C1-C2-O4-C5 -175°; C2-O4-C5-C6 -89°; O4-C5-C6-O7 -112°; C5-C6-N8-C9 -178°; C6-N8-C9-C10 -179°; hydrogen bond N8-H···O3 1.99 Å", "energy_above_the_lowest_kcal_per_mol": 0.00}
{"conformer": "2", "shape": "C1-C2-O4-C5 -178°; C2-O4-C5-C6 -177°; O4-C5-C6-O7 -178°; C5-C6-N8-C9 179°; C6-N8-C9-C10 -178°", "energy_above_the_lowest_kcal_per_mol": 0.35}
{"conformer": "3", "shape": "C1-C2-O4-C5 -178°; C2-O4-C5-C6 -85°; O4-C5-C6-O7 168°; C5-C6-N8-C9 -179°; C6-N8-C9-C10 173°", "energy_above_the_lowest_kcal_per_mol": 1.11}
{"conformer": "4", "shape": "C1-C2-O4-C5 -177°; C2-O4-C5-C6 -86°; O4-C5-C6-O7 169°; C5-C6-N8-C9 -180°; C6-N8-C9-C10 -8°", "energy_above_the_lowest_kcal_per_mol": 1.57}
{"conformer": "5", "shape": "C1-C2-O4-C5 -174°; C2-O4-C5-C6 67°; O4-C5-C6-O7 26°; C5-C6-N8-C9 -178°; C6-N8-C9-C10 7°", "energy_above_the_lowest_kcal_per_mol": 2.39}